Conformers, calculated (gas phase, atoms numbered as in the SMILES, hydrogens last, ±0.1 kcal/mol)

C=CC[C@@H]1CC[C@@H](C#CC)C1:

{"conformer": "1", "shape": "C1-C2-C3-C4 -119°; C2-C3-C4-C5 -177°", "relative_energy_kcal_per_mol": 0.00}
{"conformer": "2", "shape": "C1-C2-C3-C4 118°; C2-C3-C4-C5 -64°", "relative_energy_kcal_per_mol": 0.18}
{"conformer": "3", "shape": "C1-C2-C3-C4 118°; C2-C3-C4-C5 -64°", "relative_energy_kcal_per_mol": 0.21}
{"conformer": "4", "shape": "C1-C2-C3-C4 -118°; C2-C3-C4-C5 -63°", "relative_energy_kcal_per_mol": 0.37}
{"conformer": "5", "shape": "C1-C2-C3-C4 -115°; C2-C3-C4-C5 -64°", "relative_energy_kcal_per_mol": 0.44}

C=CC[C@@H]1CC[C@H](C#CC)C1:

{"conformer": "1", "shape": "C1-C2-C3-C4 117°; C2-C3-C4-C5 -65°", "relative_energy_kcal_per_mol": 0.00}
{"conformer": "2", "shape": "C1-C2-C3-C4 -118°; C2-C3-C4-C5 -179°", "relative_energy_kcal_per_mol": 0.02}
{"conformer": "3", "shape": "C1-C2-C3-C4 -117°; C2-C3-C4-C5 -179°", "relative_energy_kcal_per_mol": 0.03}
{"conformer": "4", "shape": "C1-C2-C3-C4 117°; C2-C3-C4-C5 -180°", "relative_energy_kcal_per_mol": 0.18}
{"conformer": "5", "shape": "C1-C2-C3-C4 -117°; C2-C3-C4-C5 -64°", "relative_energy_kcal_per_mol": 0.19}